**Computed vibrations (isolated molecules, harmonic)**

**O=C(O)c1cc[nH]c1C[C@H](S)[C@@H]1CCC[C@@H]1NCc1ncn[nH]1, C15H21N5O2S**

Frequencies (harmonic, cm-1): 26, 34, 44, 60, 66, 75, 80, 86, 104, 121, 142, 171, 183, 215, 216, 227, 245, 262, 270, 306, 332, 348, 383, 434, 451, 488, 524, 559, 572, 578, 593, 624, 632, 669, 692, 698, 699, 724, 738, 747, 769, 785, 801, 821, 825, 848, 883, 902, 905, 906, 917, 939, 947, 967, 982, 998, 1004, 1035, 1042, 1050, 1059, 1098, 1106, 1127, 1134, 1137, 1154, 1184, 1186, 1193, 1208, 1214, 1214, 1232, 1249, 1256, 1278, 1296, 1302, 1311, 1313, 1320, 1331, 1339, 1342, 1353, 1367, 1378, 1395, 1414, 1416, 1437, 1455, 1481, 1499, 1499, 1508, 1512, 1518, 1519, 1537, 1541, 1599, 1637, 1778, 2687, 2978, 3008, 3030, 3038, 3042, 3051, 3051, 3063, 3073, 3105, 3112, 3120, 3140, 3260, 3273, 3279, 3417, 3542, 3669, 3780
Zero-point energy: 9.912 eV
Entropy at 298.15 K (vibrations below 60 cm^-1 counted as 60): 643.1 J/(mol K)
Rotational constants (GHz): 0.289, 0.186, 0.129

**CO[C@H]1[C@H]2CS[C@](NC(C)=O)(C(C)C)[C@H]2CC[C@@]1(N)C#N, C15H25N3O2S**

Frequencies (harmonic, cm-1): 32, 40, 64, 79, 90, 92, 100, 106, 132, 138, 152, 171, 203, 212, 219, 234, 244, 257, 270, 285, 295, 305, 324, 336, 347, 360, 373, 398, 420, 450, 454, 465, 488, 521, 541, 583, 602, 615, 641, 660, 695, 725, 772, 804, 833, 861, 866, 895, 917, 936, 941, 965, 974, 980, 997, 1012, 1024, 1031, 1055, 1061, 1085, 1094, 1108, 1126, 1134, 1155, 1165, 1179, 1185, 1187, 1203, 1215, 1223, 1238, 1254, 1273, 1291, 1305, 1332, 1344, 1354, 1356, 1363, 1375, 1380, 1389, 1401, 1405, 1407, 1416, 1420, 1479, 1481, 1488, 1491, 1495, 1498, 1501, 1503, 1510, 1514, 1519, 1521, 1524, 1651, 1731, 2272, 2984, 3006, 3032, 3034, 3039, 3043, 3052, 3057, 3067, 3069, 3082, 3093, 3094, 3106, 3111, 3114, 3123, 3130, 3140, 3145, 3149, 3154, 3496, 3583, 3638
Zero-point energy: 10.769 eV
Entropy at 298.15 K (vibrations below 60 cm^-1 counted as 60): 647.4 J/(mol K)
Rotational constants (GHz): 0.455, 0.220, 0.186

**CO[C@H]1[C@H]2CS[C@@](NC(C)=O)(C(C)C)[C@H]2CC[C@@]1(N)C#N, C15H25N3O2S**

Frequencies (harmonic, cm-1): 36, 41, 52, 55, 70, 84, 96, 106, 118, 136, 149, 185, 193, 204, 217, 230, 235, 254, 262, 276, 283, 290, 301, 313, 333, 356, 366, 377, 411, 435, 454, 474, 503, 516, 580, 594, 609, 620, 639, 649, 686, 718, 752, 793, 844, 855, 862, 888, 911, 934, 948, 962, 972, 978, 997, 1010, 1019, 1038, 1056, 1073, 1091, 1109, 1112, 1118, 1136, 1155, 1162, 1171, 1186, 1186, 1202, 1214, 1226, 1236, 1244, 1265, 1294, 1300, 1326, 1341, 1351, 1357, 1364, 1373, 1375, 1397, 1403, 1404, 1407, 1414, 1426, 1475, 1481, 1485, 1487, 1495, 1496, 1497, 1501, 1512, 1513, 1517, 1522, 1524, 1654, 1737, 2290, 2965, 3013, 3022, 3035, 3041, 3043, 3054, 3059, 3061, 3083, 3090, 3103, 3104, 3110, 3111, 3115, 3119, 3130, 3131, 3148, 3158, 3159, 3480, 3569, 3631
Zero-point energy: 10.753 eV
Entropy at 298.15 K (vibrations below 60 cm^-1 counted as 60): 658.0 J/(mol K)
Rotational constants (GHz): 0.465, 0.210, 0.191